Reaction energies, calculated (isolated molecules, 298.15 K, ±3 kJ/mol):

reaction	type	heat of reaction (kJ/mol)	Gibbs energy of reaction (kJ/mol)
CCc1cccc(C=CCSC)c1 + O[N+](=O)[O-] (nitric acid) ⇌ CCc1ccc([N+](=O)[O-])c(C=CCSC)c1 + O (water)	nitration of the aromatic ring with nitric acid	-118.6	-111.0
CCc1cccc(C=CCSC)c1 + Cl (hydrogen chloride) ⇌ CCc1cccc(C(Cl)CCSC)c1	addition of hydrogen chloride to the C=C bond	-48.4	-1.6
CCc1cccc(C=CCSC)c1 + Br (hydrogen bromide) ⇌ CCc1cccc(CC(Br)CSC)c1	addition of hydrogen bromide to the C=C bond	-61.1	-12.7
CCc1cccc(C=CCSC)c1 + O[N+](=O)[O-] (nitric acid) ⇌ CCc1cccc(C=CCSC)c1[N+](=O)[O-] + O (water)	nitration of the aromatic ring with nitric acid	-109.4	-102.2
CCc1cccc(C=CCSC)c1 + ClCl (chlorine) ⇌ CCc1cccc(C=CCSCCl)c1 + Cl (hydrogen chloride)	chlorination of a saturated carbon	-119.6	-114.5
CCc1cccc(C=CCSC)c1 + ClCl (chlorine) ⇌ CCc1cc(Cl)cc(C=CCSC)c1 + Cl (hydrogen chloride)	chlorination of the aromatic ring	-124.3	-121.8
CCc1cccc(C=CCSC)c1 + C (methane) ⇌ C=CCSC + CCc1cccc(C)c1	exchange of groups with methane	31.1	18.2
CCc1cccc(C=CCSC)c1 + BrBr (bromine) ⇌ CCc1cccc(C(Br)C(Br)CSC)c1	addition of bromine to the C=C bond	-100.9	-49.1
CC(C)(C)N1CCN(C#N)CC1 + O (water) ⇌ CC(C)(C)N1CCN(C(N)=O)CC1	addition of water to the C≡N bond	-120.4	-71.7
CC(C)(C)N1CCN(C#N)CC1 + ClCl (chlorine) ⇌ CC(C)(C)N1CCN(C#N)C(Cl)C1 + Cl (hydrogen chloride)	chlorination of a saturated carbon	-118.7	-115.9
CC(C)(C)N1CCN(C#N)CC1 + ClCl (chlorine) ⇌ CC(C)(C)N1CCN(C#N)CC1Cl + Cl (hydrogen chloride)	chlorination of a saturated carbon	-129.5	-126.7
CC(C)(C)N1CCN(C#N)CC1 + C (methane) ⇌ CC (ethane) + CC(C)N1CCN(C#N)CC1	exchange of groups with methane	15.3	9.1
C[Si](C)(C)C(F)(F)c1ccncn1 + ClCl (chlorine) ⇌ C[Si](C)(C)C(F)(F)c1cc(Cl)ncn1 + Cl (hydrogen chloride)	chlorination of the aromatic ring	-127.3	-124.2
C[Si](C)(C)C(F)(F)c1ccncn1 + O[N+](=O)[O-] (nitric acid) ⇌ C[Si](C)(C)C(F)(F)c1ccnc([N+](=O)[O-])n1 + O (water)	nitration of the aromatic ring with nitric acid	-105.2	-98.9
C[Si](C)(C)C(F)(F)c1ccncn1 + ClCl (chlorine) ⇌ C[Si](C)(C)C(F)(F)c1ncncc1Cl + Cl (hydrogen chloride)	chlorination of the aromatic ring	-104.0	-100.8
C[Si](C)(C)C(F)(F)c1ccncn1 + O[N+](=O)[O-] (nitric acid) ⇌ C[Si](C)(C)C(F)(F)c1cc([N+](=O)[O-])ncn1 + O (water)	nitration of the aromatic ring with nitric acid	-108.1	-101.3
C[Si](C)(C)C(F)(F)c1ccncn1 + ClCl (chlorine) ⇌ C[Si](C)(CCl)C(F)(F)c1ccncn1 + Cl (hydrogen chloride)	chlorination of a saturated carbon	-106.5	-104.4
C=CC(CCO)SC#N + Cl (hydrogen chloride) ⇌ N#CSC(CCO)CCCl	addition of hydrogen chloride to the C=C bond	-58.5	-12.5
C=CC(CCO)SC#N + O (water) ⇌ CC(O)C(CCO)SC#N	addition of water to the C=C bond	-44.4	5.7
C=CC(CCO)SC#N + C (methane) ⇌ C=CCSC#N + CCCO (1-propanol)	exchange of groups with methane	25.2	14.5
C=CC(CCO)SC#N + ClCl (chlorine) ⇌ C=CC(CC(O)Cl)SC#N + Cl (hydrogen chloride)	chlorination of a saturated carbon	-139.3	-135.9
C=CC(CCO)SC#N + BrBr (bromine) ⇌ N#CSC(CCO)C(Br)CBr	addition of bromine to the C=C bond	-111.8	-57.6
C=CC(CCO)SC#N ⇌ C=CC(CC=O)SC#N + [H][H] (hydrogen)	loss of hydrogen from the alcohol	77.5	41.4
C=CC(CCO)SC#N + C (methane) ⇌ C=CC(CC)SC#N + CO (methanol)	exchange of groups with methane	26.0	16.8
C=CC(CCO)SC#N + Br (hydrogen bromide) ⇌ CC(Br)C(CCO)SC#N	addition of hydrogen bromide to the C=C bond	-73.5	-26.0
C#CN1CCN(N(C)C)CC1 + ClCl (chlorine) ⇌ C#CN1CCN(N(C)C)CC1Cl + Cl (hydrogen chloride)	chlorination of a saturated carbon	-120.6	-118.1
C#CN1CCN(N(C)C)CC1 + [H][H] (hydrogen) ⇌ C=CN1CCN(N(C)C)CC1	hydrogenation of the C#C bond to C=C	-195.7	-156.7
C#CN1CCN(N(C)C)CC1 + ClCl (chlorine) ⇌ C#CN1CCN(N(C)C)C(Cl)C1 + Cl (hydrogen chloride)	chlorination of a saturated carbon	-140.3	-137.9